# Computed bond dissociation enthalpies (isolated molecules, 298.15 K, some bonds left out, ±2 kJ/mol)

## CC(O)c1cc(C(F)F)ccc1[Si](C)(C)CC(F)(F)F

| bond | radicals formed | bond dissociation enthalpy (kJ/mol) |
| --- | --- | --- |
| C-F | CC(O)c1cc(C(F)F)ccc1[Si](C)(C)C[C](F)F + fluorine atom ([F]) | 530 |
| C-H | CC(O)c1cc(C(F)F)[c]cc1[Si](C)(C)CC(F)(F)F + hydrogen atom ([H]) | 473 |
| C-H | CC(O)c1[c]c(C(F)F)ccc1[Si](C)(C)CC(F)(F)F + hydrogen atom ([H]) | 472 |
| C-H | CC(O)c1cc(C(F)F)c[c]c1[Si](C)(C)CC(F)(F)F + hydrogen atom ([H]) | 461 |
| C-F | CC(O)c1cc([CH]F)ccc1[Si](C)(C)CC(F)(F)F + fluorine atom ([F]) | 454 |
| O-H | CC([O])c1cc(C(F)F)ccc1[Si](C)(C)CC(F)(F)F + hydrogen atom ([H]) | 445 |
| C-C | CC(O)c1c[c]ccc1[Si](C)(C)CC(F)(F)F + F[CH]F | 443 |
| C-Si | CC(O)c1[c]ccc(C(F)F)c1 + C[Si](C)CC(F)(F)F | 431 |
| C-H | [CH2]C(O)c1cc(C(F)F)ccc1[Si](C)(C)CC(F)(F)F + hydrogen atom ([H]) | 429 |
| C-H | CC(O)c1cc(C(F)F)ccc1[Si](C)(C)[CH]C(F)(F)F + hydrogen atom ([H]) | 422 |
| C-H | [CH2][Si](C)(CC(F)(F)F)c1ccc(C(F)F)cc1C(C)O + hydrogen atom ([H]) | 421 |
| C-C | C[CH]O + C[Si](C)(CC(F)(F)F)c1[c]cc(C(F)F)cc1 | 406 |
| C-Si | CC(O)c1cc(C(F)F)ccc1[Si](C)C + [CH2]C(F)(F)F | 393 |
| C-H | CC(O)c1cc([C](F)F)ccc1[Si](C)(C)CC(F)(F)F + hydrogen atom ([H]) | 390 |
| C-Si | CC(O)c1cc(C(F)F)ccc1[Si](C)CC(F)(F)F + methyl radical ([CH3]) | 381 |
| C-H | C[C](O)c1cc(C(F)F)ccc1[Si](C)(C)CC(F)(F)F + hydrogen atom ([H]) | 355 |
| C-O | C[CH]c1cc(C(F)F)ccc1[Si](C)(C)CC(F)(F)F + hydroxyl radical ([OH]) | 353 |
| C-C | methyl radical ([CH3]) + C[Si](C)(CC(F)(F)F)c1ccc(C(F)F)cc1[CH]O | 317 |

## CC(=O)C[SiH2]CCF

| bond | radicals formed | bond dissociation enthalpy (kJ/mol) |
| --- | --- | --- |
| C-F | [CH2]C[SiH2]CC(C)=O + fluorine atom ([F]) | 466 |
| C-H | CC(=O)C[SiH2]C[CH]F + hydrogen atom ([H]) | 413 |
| C-H | CC(=O)C[SiH2][CH]CF + hydrogen atom ([H]) | 408 |
| C-H | [CH2]C(=O)C[SiH2]CCF + hydrogen atom ([H]) | 404 |
| C-H | CC(=O)[CH][SiH2]CCF + hydrogen atom ([H]) | 399 |
| Si-H | CC(=O)C[SiH]CCF + hydrogen atom ([H]) | 392 |
| C-C | [CH2][SiH2]CC(C)=O + [CH2]F | 378 |
| C-Si | CC(=O)C[SiH2] + [CH2]CF | 377 |
| C-Si | [CH2]C(C)=O + FCC[SiH2] | 358 |
| C-C | methyl radical ([CH3]) + O=[C]C[SiH2]CCF | 354 |
| C-C | acetyl radical (C[C]=O) + [CH2][SiH2]CCF | 353 |

## O=C(O)CCc1ccc(Cl)cc1

| bond | radicals formed | bond dissociation enthalpy (kJ/mol) |
| --- | --- | --- |
| C-H | O=C(O)CCc1c[c]c(Cl)cc1 + hydrogen atom ([H]) | 478 |
| C-H | O=C(O)CCc1[c]cc(Cl)cc1 + hydrogen atom ([H]) | 471 |
| O-H | [O]C(=O)CCc1ccc(Cl)cc1 + hydrogen atom ([H]) | 461 |
| C-O | O=[C]CCc1ccc(Cl)cc1 + hydroxyl radical ([OH]) | 459 |
| C-C | [CH2]CC(=O)O + Clc1cc[c]cc1 | 434 |
| C-Cl | O=C(O)CCc1cc[c]cc1 + chlorine atom ([Cl]) | 407 |
| C-H | O=C(O)[CH]Cc1ccc(Cl)cc1 + hydrogen atom ([H]) | 395 |
| C-C | O=[C]O + [CH2]Cc1ccc(Cl)cc1 | 392 |
| C-H | O=C(O)C[CH]c1ccc(Cl)cc1 + hydrogen atom ([H]) | 370 |
| C-C | [CH2]C(=O)O + [CH2]c1ccc(Cl)cc1 | 310 |

## SN1CCN(c2ccccc2)CC1

| bond | radicals formed | bond dissociation enthalpy (kJ/mol) |
| --- | --- | --- |
| C-H | SN1CCN(c2cc[c]cc2)CC1 + hydrogen atom ([H]) | 475 |
| C-H | SN1CCN(c2c[c]ccc2)CC1 + hydrogen atom ([H]) | 470 |
| C-H | SN1CCN(c2[c]cccc2)CC1 + hydrogen atom ([H]) | 466 |
| C-N | SN1CC[N]CC1 + phenyl radical ([c]1ccccc1) | 402 |
| C-H | SN1[CH]CN(c2ccccc2)CC1 + hydrogen atom ([H]) | 397 |
| C-H | SN1C[CH]N(c2ccccc2)CC1 + hydrogen atom ([H]) | 382 |
| S-H | [S]N1CCN(c2ccccc2)CC1 + hydrogen atom ([H]) | 297 |
| N-S | sulfanyl radical ([SH]) + c1ccc(N2CC[N]CC2)cc1 | 265 |